**Computed bond lengths and angles of CC(=O)Cc1ccc(N(C)C)cc1 (isolated molecules, atoms numbered as in the SMILES, hydrogens last)**

bond: length (Å)
- C1-C2: 1.506
- C2=O3: 1.212
- C2-C4: 1.518
- C4-C5: 1.508
- C5:C6: 1.394
- C6:C7: 1.386
- C7:C8: 1.406
- C8-N9: 1.390
- N9-C10: 1.448
- N9-C11: 1.448
- C8:C12: 1.404
- C12:C13: 1.390
- C13:C5: 1.390

angle: value (degrees)
- C1-C2-O3: 122.3
- C1-C2-C4: 116.4
- O3-C2-C4: 121.3
- C2-C4-C5: 109.8
- C4-C5-C6: 120.4
- C4-C5-C13: 122.0
- C6-C5-C13: 117.6
- C5-C6-C7: 121.6
- C6-C7-C8: 121.0
- C7-C8-N9: 121.3
- C7-C8-C12: 117.3
- N9-C8-C12: 121.4
- C8-N9-C10: 117.5
- C8-N9-C11: 117.4